Bond strengths, computed (isolated molecules, 298.15 K, from a machine-learned potential, ±1.9 kJ/mol):

CC(C)c1cc(Cl)[nH]n1

bond	radicals formed	bond dissociation enthalpy (kJ/mol)
C-C	[CH3] (methyl radical) + C[CH]c1cc(Cl)[nH]n1	331.0
C-C	C[CH]C (isopropyl radical) + Clc1c[c]n[nH]1	448.8
C-Cl	CC(C)c1c[c][nH]n1 + [Cl] (chlorine atom)	420.2
C-H	[CH2]C(C)c1cc(Cl)[nH]n1 + [H] (hydrogen atom)	426.4
C-H	C[C](C)c1cc(Cl)[nH]n1 + [H] (hydrogen atom)	364.9
C-H	CC(C)c1[c]c(Cl)[nH]n1 + [H] (hydrogen atom)	507.0
N-H	CC(C)C1=N[N]C(Cl)=C1 + [H] (hydrogen atom)	424.1

C=CCC(=O)SC

bond	radicals formed	bond dissociation enthalpy (kJ/mol)
C-C	[CH]=C (vinyl radical) + [CH2]C(=O)SC	397.8
C-C	[CH2]C=C (allyl radical) + CS[C]=O	284.0
C-S	C=CC[C]=O + C[S]	314.1
C-S	C=CCC(=O)[S] + [CH3] (methyl radical)	326.5
C-H	[CH]=CCC(=O)SC + [H] (hydrogen atom)	465.8
C-H	C=[C]CC(=O)SC + [H] (hydrogen atom)	454.6
C-H	C=C[CH]C(=O)SC + [H] (hydrogen atom)	337.9
C-H	[CH2]SC(=O)CC=C + [H] (hydrogen atom)	400.2

CC(S)=C=O

bond	radicals formed	bond dissociation enthalpy (kJ/mol)
C-C	[CH3] (methyl radical) + O=C=[C]S	334.7
C-S	C[C]=C=O + [SH] (sulfanyl radical)	313.9
C-H	[CH2]C(S)=C=O + [H] (hydrogen atom)	381.6
S-H	CC([S])=C=O + [H] (hydrogen atom)	297.7

Cc1ccc(-c2cc(CO)no2)cc1

bond	radicals formed	bond dissociation enthalpy (kJ/mol)
C-C	[CH3] (methyl radical) + OCc1cc(-c2cc[c]cc2)on1	434.6
C-C	Cc1cc[c]cc1 + OCc1c[c]on1	531.3
C-C	Cc1ccc(-c2c[c]no2)cc1 + [CH2]O	438.6
C-O	[CH2]c1cc(-c2ccc(C)cc2)on1 + [OH] (hydroxyl radical)	352.1
C-H	[CH2]c1ccc(-c2cc(CO)no2)cc1 + [H] (hydrogen atom)	370.5
C-H	Cc1[c]cc(-c2cc(CO)no2)cc1 + [H] (hydrogen atom)	472.2
C-H	Cc1c[c]c(-c2cc(CO)no2)cc1 + [H] (hydrogen atom)	472.1
C-H	Cc1ccc(-c2[c]c(CO)no2)cc1 + [H] (hydrogen atom)	507.4
C-H	Cc1ccc(-c2cc([CH]O)no2)cc1 + [H] (hydrogen atom)	348.3
O-H	Cc1ccc(-c2cc(C[O])no2)cc1 + [H] (hydrogen atom)	443.6